## Calculated conformers of CN(C)COC(=O)[C@H](O)C#N (isolated molecules, atoms numbered as in the SMILES, hydrogens last, from a machine-learned potential, ±0.1 kcal/mol)

| conformer | shape | relative energy (kcal/mol) |
| --- | --- | --- |
| 1 | C1-N2-C4-O5 -66°; N2-C4-O5-C6 177°; C4-O5-C6-O7 3°; O5-C6-C8-O9 -173°; C6-C8-O9-H21 -12°; hydrogen bond O9-H···O7 2.05 Å | 0.00 |
| 2 | C1-N2-C4-O5 -63°; N2-C4-O5-C6 -97°; C4-O5-C6-O7 -6°; O5-C6-C8-O9 38°; C6-C8-O9-H21 -45° | 1.80 |
| 3 | C1-N2-C4-O5 -160°; N2-C4-O5-C6 77°; C4-O5-C6-O7 13°; O5-C6-C8-O9 -172°; C6-C8-O9-H21 -14°; hydrogen bond O9-H···O7 2.08 Å | 2.57 |
| 4 | C1-N2-C4-O5 66°; N2-C4-O5-C6 -177°; C4-O5-C6-O7 -2°; O5-C6-C8-O9 34°; C6-C8-O9-H21 -45° | 2.85 |
| 5 | C1-N2-C4-O5 66°; N2-C4-O5-C6 178°; C4-O5-C6-O7 -1°; O5-C6-C8-O9 33°; C6-C8-O9-H21 -45° | 2.87 |